## Electron affinities of radicals (computed, gas phase, 298.15 K, from a machine-learned potential, ±2 kJ/mol)

radical: anion | electron affinity (kJ/mol)
CN(C)c1csc([NH])n1: CN(C)c1csc([NH-])n1 | 178